A distorted molecule, calculated positions (Å) and forces (eV/Å, ±0.009). Atoms in the order of the SMILES, hydrogens last

CO/C(Cc1ccc([N+](=O)[O-])cc1)=N\CS

Energy above the relaxed shape: 2.133 eV

atom,x (Å),y (Å),z (Å),Fx (eV/Å),Fy (eV/Å),Fz (eV/Å)
C1,0.323,-2.352,1.318,0.819,1.419,0.507
O2,-0.195,-1.199,1.979,-2.661,1.109,0.198
C3,-1.367,-0.560,1.447,1.235,1.931,0.946
C4,-1.511,-0.698,-0.065,-4.345,-1.815,1.912
C5,-0.519,-0.052,-0.888,0.946,-3.348,-2.517
C6,0.020,1.128,-0.623,-0.335,3.546,3.569
C7,0.950,1.784,-1.347,0.508,-3.324,-3.524
C8,1.402,1.098,-2.529,-0.083,2.858,2.276
N9,2.410,1.799,-3.334,-2.775,-7.714,-3.037
O10,2.755,1.203,-4.339,0.237,-1.711,-1.325
O11,2.797,2.822,-3.107,2.608,8.957,3.573
C12,0.892,-0.093,-2.888,0.125,-2.828,-0.885
C13,-0.024,-0.718,-2.014,-0.411,-0.580,-1.591
N14,-2.032,0.357,2.141,1.328,-2.839,-4.686
C15,-1.632,0.553,3.433,1.204,-0.064,2.377
S16,-0.091,1.626,3.637,-2.418,0.860,0.654
H17,1.097,-2.674,2.022,0.004,-0.179,-0.715
H18,0.654,-2.012,0.357,0.988,-0.163,-0.467
H19,-0.372,-3.111,1.118,-1.230,-1.070,0.292
H20,-1.657,-1.825,-0.237,0.463,1.642,-0.336
H21,-2.551,-0.245,-0.265,1.436,-0.606,0.170
H22,-0.316,1.605,0.309,0.082,0.018,-0.379
H23,1.317,2.710,-1.170,0.987,2.587,0.888
H24,1.285,-0.664,-3.783,-0.608,1.026,1.183
H25,-0.409,-1.705,-2.375,0.258,0.923,0.775
H26,-1.567,-0.403,3.948,0.795,-0.048,0.277
H27,-2.397,1.057,3.952,-0.721,1.090,0.639
H28,0.696,0.729,3.227,1.561,-1.678,-0.777

Bond to hydrogen, length, relaxed length, force on H away from its neighbour:
C1–H17 1.095 1.085 -0.404
C1–H18 1.072 1.089 0.672
C1–H19 1.048 1.090 1.534
C4–H20 1.149 1.090 -1.619
C4–H21 1.152 1.088 -1.564
C6–H22 1.100 1.083 -0.338
C7–H23 1.012 1.078 2.881
C12–H24 1.132 1.078 -1.664
C13–H25 1.119 1.081 -1.153
C15–H26 1.088 1.088 0.221
C15–H27 1.053 1.087 1.361
S16–H28 1.262 1.337 2.419